Conformers, calculated (gas phase, atoms numbered as in the SMILES, hydrogens last, from a machine-learned potential, ±0.4 kJ/mol)

**CP(C)[C@@]1(Cl)CN[C@@H](/C(=N\c2ccoc2)[N+](=O)[O-])[C@H]1Br**

| conformer | shape | relative energy (kJ/mol) |
| --- | --- | --- |
| 1 | C1-P2-C4-Cl5 57°; N7-C8-C9-N10 170°; C9-N10-C11-C12 -123°; C8-C9-N16-O17 -64° | 0.00 |
| 2 | C1-P2-C4-Cl5 55°; N7-C8-C9-N10 -160°; C9-N10-C11-C12 -96°; C8-C9-N16-O17 -118° | 2.37 |
| 3 | C1-P2-C4-Cl5 -48°; N7-C8-C9-N10 173°; C9-N10-C11-C12 -116°; C8-C9-N16-O17 74°; hydrogen bond N7-H···O17 2.26 Å | 4.02 |
| 4 | C1-P2-C4-Cl5 55°; N7-C8-C9-N10 -5°; C9-N10-C11-C12 148°; C8-C9-N16-O17 -154° | 5.92 |

**OCCCSSCC1CCC1**

| conformer | shape | relative energy (kJ/mol) |
| --- | --- | --- |
| 1 | H12-O1-C2-C3 57°; O1-C2-C3-C4 -76°; C2-C3-C4-S5 64°; C3-C4-S5-S6 69°; C4-S5-S6-C7 -96° | 0.00 |
| 2 | H12-O1-C2-C3 -84°; O1-C2-C3-C4 49°; C2-C3-C4-S5 49°; C3-C4-S5-S6 53°; C4-S5-S6-C7 93° | 1.53 |
| 3 | H12-O1-C2-C3 -55°; O1-C2-C3-C4 74°; C2-C3-C4-S5 -66°; C3-C4-S5-S6 -68°; C4-S5-S6-C7 97° | 2.48 |
| 4 | H12-O1-C2-C3 173°; O1-C2-C3-C4 -61°; C2-C3-C4-S5 -63°; C3-C4-S5-S6 -64°; C4-S5-S6-C7 96° | 5.60 |
| 5 | H12-O1-C2-C3 -68°; O1-C2-C3-C4 -61°; C2-C3-C4-S5 176°; C3-C4-S5-S6 63°; C4-S5-S6-C7 -96° | 5.95 |

**N#C[C@@H](C[C@@H]1CO1)C(N)=O**

| conformer | shape | relative energy (kJ/mol) |
| --- | --- | --- |
| 1 | C2-C3-C4-C5 62°; C3-C4-C5-C6 -91°; C2-C3-C8-N9 8°; C3-C8-N9-H17 -3° | 0.00 |
| 2 | C2-C3-C4-C5 -159°; C3-C4-C5-C6 134°; C2-C3-C8-N9 37°; C3-C8-N9-H17 -15° | 0.60 |
| 3 | C2-C3-C4-C5 60°; C3-C4-C5-C6 89°; C2-C3-C8-N9 19°; C3-C8-N9-H17 -22° | 1.51 |
| 4 | C2-C3-C4-C5 42°; C3-C4-C5-C6 149°; C2-C3-C8-N9 -98°; C3-C8-N9-H17 6°; hydrogen bond N9-H···O7 1.88 Å | 4.58 |
| 5 | C2-C3-C4-C5 178°; C3-C4-C5-C6 123°; C2-C3-C8-N9 141°; C3-C8-N9-H17 14° | 6.85 |

18
N#C[C@@H](C[C@@H]1CO1)C(N)=O conformer 1, 0.00 kJ/mol
N -1.8038 -1.1051 1.6423
C -0.7460 -0.9989 1.1862
C 0.5964 -0.8044 0.6370
C 0.5800 -0.7576 -0.8978
C -0.2303 0.3926 -1.4218
C -1.6532 0.2390 -1.7198
O -0.6786 0.2659 -2.7678
C 1.2966 0.4436 1.2025
N 0.6757 1.0843 2.2148
O 2.3633 0.7863 0.7380
H 1.2094 -1.6498 0.9541
H 1.6131 -0.6658 -1.2281
H 0.1695 -1.6883 -1.2876
H 0.1370 1.3833 -1.1732
H -2.1231 -0.7227 -1.5572
H -2.3047 1.1015 -1.6800
H -0.2239 0.8008 2.5565
H 1.1227 1.8952 2.6019

18
N#C[C@@H](C[C@@H]1CO1)C(N)=O conformer 2, 0.60 kJ/mol
N 1.2163 2.9031 -1.1963
C 0.8186 1.8523 -0.9213
C 0.2855 0.5250 -0.6137
C 0.0085 0.3602 0.8872
C -0.0487 -1.0923 1.2647
C 0.6571 -1.5860 2.4434
O 1.2052 -1.7765 1.1351
C -0.9548 0.2179 -1.4688
N -0.9177 0.6844 -2.7379
O -1.8655 -0.4509 -1.0277
H 1.0533 -0.2013 -0.8979
H 0.8188 0.8354 1.4391
H -0.9258 0.8571 1.1461
H -0.8956 -1.6504 0.8904
H 1.2005 -0.8855 3.0651
H 0.3178 -2.4910 2.9290
H -0.2487 1.3750 -3.0240
H -1.7248 0.5236 -3.3127

18
N#C[C@@H](C[C@@H]1CO1)C(N)=O conformer 3, 1.51 kJ/mol
N 2.1967 0.5238 -2.0155
C 1.1245 0.2760 -1.6602
C -0.2381 -0.0042 -1.2080
C -0.3253 -1.3171 -0.4244
C 0.5565 -1.3114 0.8106
C 0.0612 -0.8146 2.0943
O 0.9452 -0.0209 1.2940
C -0.8552 1.1503 -0.4014
N -0.2774 2.3630 -0.5442
O -1.8716 0.9545 0.2337
H -0.8617 -0.0955 -2.1002
H -1.3698 -1.4525 -0.1532
H -0.0336 -2.1375 -1.0777
H 1.3685 -2.0279 0.8222
H 0.4958 -1.1785 3.0156
H -0.9538 -0.4400 2.1394
H 0.6706 2.4359 -0.8677
H -0.6325 3.0967 0.0429

18
N#C[C@@H](C[C@@H]1CO1)C(N)=O conformer 4, 4.58 kJ/mol
N 1.1333 1.2991 2.6158
C 0.3428 0.6733 2.0497
C -0.6478 -0.0722 1.2688
C -0.8646 0.5893 -0.1070
C 0.3746 1.0729 -0.8047
C 0.4513 1.0819 -2.2627
O 1.1561 0.0891 -1.5064
C -0.2833 -1.5714 1.2894
N 0.3799 -2.0494 0.2189
O -0.6176 -2.2461 2.2410
H -1.5831 -0.0336 1.8262
H -1.4015 -0.1082 -0.7504
H -1.5077 1.4581 0.0428
H 0.9827 1.7835 -0.2573
H 1.0897 1.7980 -2.7610
H -0.3860 0.7042 -2.8352
H 0.7157 -1.4574 -0.5260
H 0.6655 -3.0112 0.2581